# Bonds broken and formed (calculated, isolated molecules, 298.15 K, bond dissociation enthalpies in kJ/mol, ±2 kJ/mol)

CC(C)c1cc(CO)on1 + CCl → C + CC(C)c1cc(C(O)Cl)on1: ΔH -30.8 kJ/mol
  broken: H-C in CC(C)c1cc(CO)on1 349.4, C-Cl in CCl 349.7
  formed: H-C in C 438.0, C-Cl in CC(C)c1cc(C(O)Cl)on1 291.9

CC(C)c1cc(Cl)no1 + CCl → CC(C)C + Clc1cc(Cl)on1: ΔH 28.1 kJ/mol
  broken: C-C in CC(C)c1cc(Cl)no1 462.9, C-Cl in CCl 349.7
  formed: C-C in CC(C)C 369.2, C-Cl in Clc1cc(Cl)on1 415.3

CC(C)c1cc(Cl)on1 + ClCl → CC(Cl)c1cc(Cl)on1 + CCl: ΔH -81.5 kJ/mol
  broken: C-C in CC(C)c1cc(Cl)on1 333.5, Cl-Cl in ClCl 242.0
  formed: C-Cl in CC(Cl)c1cc(Cl)on1 307.3, C-Cl in CCl 349.7